## Enthalpies of isomers of C4H6FNO2 (calculated, isolated molecules, 298.15 K, ±0.008 eV)

| isomer | relative enthalpy (eV) |
| --- | --- |
| COC(=O)C/N=C/F | 0.055 |
| COC(=O)C/N=C\F | 0.000 |